# Proton affinities (calculated, isolated molecules, 298.15 K, ±0.5 kcal/mol)

## CCC1CN(C2CC2)CCO1

| ion formed | atom | proton affinity (kcal/mol) |
| --- | --- | --- |
| CCC1C[NH+](C2CC2)CCO1 | N | 227.6 |
| CCC1CN(C2CC2)CC[OH+]1 | O | 200.0 |

## CCC1CN(CC)CCO1

| ion formed | atom | proton affinity (kcal/mol) |
| --- | --- | --- |
| CCC1C[NH+](CC)CCO1 | N | 230.0 |
| CCC1CN(CC)CC[OH+]1 | O | 200.6 |

## CCC1CN(CO)CCO1

| ion formed | atom | proton affinity (kcal/mol) |
| --- | --- | --- |
| CCC1C[NH+](CO)CCO1 | N | 224.7 |

## CCC1CN(Cc2ccccc2)CCO1

| ion formed | atom | proton affinity (kcal/mol) |
| --- | --- | --- |
| CCC1C[NH+](Cc2ccccc2)CCO1 | N | 231.6 |
| CCC1CN(Cc2ccccc2)CC[OH+]1 | O | 201.3 |

## CCC1CN(N(C)C)CCO1

| ion formed | atom | proton affinity (kcal/mol) |
| --- | --- | --- |
| CCC1C[NH+](N(C)C)CCO1 | N | 226.9 |
| CCC1CN([NH+](C)C)CCO1 | N | 226.3 |

## CCC1CN(NC(C)=O)CCO1

| ion formed | atom | proton affinity (kcal/mol) |
| --- | --- | --- |
| CCC1C[NH+](NC(C)=O)CCO1 | N | 223.1 |

## CCC1CN(S(C)(=O)=O)CCO1

| ion formed | atom | proton affinity (kcal/mol) |
| --- | --- | --- |
| CCC1CN(S(C)(=O)=[OH+])CCO1 | O | 196.1 |

## CCC1CN(S)CCO1

| ion formed | atom | proton affinity (kcal/mol) |
| --- | --- | --- |
| CCC1C[NH+](S)CCO1 | N | 213.4 |
| CCC1CN(S)CC[OH+]1 | O | 196.3 |
| CCC1CN([SH2+])CCO1 | S | 187.2 |

## CCC1CN(SC)CCO1

| ion formed | atom | proton affinity (kcal/mol) |
| --- | --- | --- |
| CCC1C[NH+](SC)CCO1 | N | 219.1 |
| CCC1CN([SH+]C)CCO1 | S | 202.9 |
| CCC1CN(SC)CC[OH+]1 | O | 197.0 |

## CCC1CN(c2ccccc2)CCO1

| ion formed | atom | proton affinity (kcal/mol) |
| --- | --- | --- |
| CCC1C[NH+](c2ccccc2)CCO1 | N | 226.6 |
| CCC1CN(c2ccccc2)CC[OH+]1 | O | 199.8 |

## CCC1CNCCO1

| ion formed | atom | proton affinity (kcal/mol) |
| --- | --- | --- |
| CCC1C[NH2+]CCO1 | N | 223.4 |
| CCC1CNCC[OH+]1 | O | 197.7 |

## CCN1CCOC(Br)C1

| ion formed | atom | proton affinity (kcal/mol) |
| --- | --- | --- |
| CC[NH+]1CCOC(Br)C1 | N | 226.3 |
| CCN1CC[OH+]C(Br)C1 | O | 188.8 |